Bond dissociation enthalpies of N#Cc1ccc(-c2cccc(N)c2)cc1 (calculated, gas phase, 298.15 K, from a machine-learned potential, ±0.6 kcal/mol):

bond	radicals formed	bond dissociation enthalpy (kcal/mol)
N-H	N#Cc1ccc(-c2cccc([NH])c2)cc1 + hydrogen atom ([H])	91.7
C-N	N#Cc1ccc(-c2c[c]ccc2)cc1 + amino radical ([NH2])	104.6
C-H	N#Cc1ccc(-c2c[c]cc(N)c2)cc1 + hydrogen atom ([H])	112.7
C-H	N#Cc1c[c]c(-c2cccc(N)c2)cc1 + hydrogen atom ([H])	113.1
C-H	N#Cc1ccc(-c2[c]c(N)ccc2)cc1 + hydrogen atom ([H])	113.2
C-H	N#Cc1ccc(-c2cc[c]c(N)c2)cc1 + hydrogen atom ([H])	113.6
C-H	N#Cc1ccc(-c2[c]ccc(N)c2)cc1 + hydrogen atom ([H])	113.6
C-H	N#Cc1[c]cc(-c2cccc(N)c2)cc1 + hydrogen atom ([H])	114.3
C-C	N#Cc1cc[c]cc1 + Nc1c[c]ccc1	118.8
C-C	[C]#N + Nc1cccc(-c2cc[c]cc2)c1	134.4